## Computed enthalpies of homolysis (isolated molecules, 298.15 K, from a machine-learned potential, ±2 kJ/mol)

### O=C1CC(O)CN1

| bond | radicals formed | enthalpy of homolysis (kJ/mol) |
| --- | --- | --- |
| N-H | O=C1CC(O)C[N]1 + hydrogen atom, [H] | 454 |
| O-H | [O]C1CNC(=O)C1 + hydrogen atom, [H] | 445 |
| C-H | O=C1[CH]C(O)CN1 + hydrogen atom, [H] | 407 |
| C-H | O=C1C[C](O)CN1 + hydrogen atom, [H] | 398 |
| C-O | O=C1C[CH]CN1 + hydroxyl radical, [OH] | 392 |
| C-H | O=C1CC(O)[CH]N1 + hydrogen atom, [H] | 389 |

### O=C(OCCl)c1cccc(F)c1

| bond | radicals formed | enthalpy of homolysis (kJ/mol) |
| --- | --- | --- |
| C-F | O=C(OCCl)c1c[c]ccc1 + fluorine atom, [F] | 528 |
| C-H | O=C(OCCl)c1[c]c(F)ccc1 + hydrogen atom, [H] | 492 |
| C-H | O=C(OCCl)c1cc[c]c(F)c1 + hydrogen atom, [H] | 483 |
| C-H | O=C(OCCl)c1[c]ccc(F)c1 + hydrogen atom, [H] | 480 |
| C-H | O=C(OCCl)c1c[c]cc(F)c1 + hydrogen atom, [H] | 475 |
| C-C | O=[C]OCCl + Fc1c[c]ccc1 | 452 |
| C-H | O=C(O[CH]Cl)c1cccc(F)c1 + hydrogen atom, [H] | 411 |
| C-O | O=[C]c1cccc(F)c1 + [O]CCl | 405 |
| C-O | [O]C(=O)c1cccc(F)c1 + [CH2]Cl | 362 |
| C-Cl | [CH2]OC(=O)c1cccc(F)c1 + chlorine atom, [Cl] | 343 |

### CCc1cccc(NC(=O)CC2CC2)c1

| bond | radicals formed | enthalpy of homolysis (kJ/mol) |
| --- | --- | --- |
| C-H | CCc1[c]ccc(NC(=O)CC2CC2)c1 + hydrogen atom, [H] | 474 |
| C-H | CCc1cc[c]c(NC(=O)CC2CC2)c1 + hydrogen atom, [H] | 474 |
| C-H | CCc1[c]c(NC(=O)CC2CC2)ccc1 + hydrogen atom, [H] | 473 |
| C-H | CCc1c[c]cc(NC(=O)CC2CC2)c1 + hydrogen atom, [H] | 471 |
| C-N | CCc1c[c]ccc1 + [NH]C(=O)CC1CC1 | 465 |
| C-H | CCc1cccc(NC(=O)CC2[CH]C2)c1 + hydrogen atom, [H] | 456 |
| C-H | CCc1cccc(NC(=O)C[C]2CC2)c1 + hydrogen atom, [H] | 444 |
| C-C | ethyl radical, [CH2]C + O=C(CC1CC1)Nc1c[c]ccc1 | 428 |
| C-H | [CH2]Cc1cccc(NC(=O)CC2CC2)c1 + hydrogen atom, [H] | 426 |
| N-H | CCc1cccc([N]C(=O)CC2CC2)c1 + hydrogen atom, [H] | 406 |
| C-C | [CH2]C(=O)Nc1cccc(CC)c1 + [CH]1CC1 | 399 |
| C-H | CCc1cccc(NC(=O)[CH]C2CC2)c1 + hydrogen atom, [H] | 381 |
| C-H | C[CH]c1cccc(NC(=O)CC2CC2)c1 + hydrogen atom, [H] | 372 |
| C-C | CCc1cccc(N[C]=O)c1 + [CH2]C1CC1 | 356 |
| C-N | CCc1cccc([NH])c1 + O=[C]CC1CC1 | 353 |
| C-C | methyl radical, [CH3] + [CH2]c1cccc(NC(=O)CC2CC2)c1 | 325 |